Isomers of C11H11NO2S (computed, gas phase, 298.15 K, ±1 kJ/mol)

{"isomer": "CS(=O)(=O)/C=C/Cc1ccc(C#N)cc1", "delta_h_relative_to_the_lowest_isomer_listed_kj_per_mol": 0}
{"isomer": "CS(=O)(=O)/C=C\\Cc1ccc(C#N)cc1", "delta_h_relative_to_the_lowest_isomer_listed_kj_per_mol": 8}